A distorted molecule, calculated positions (bohr), displacements from the relaxed shape (bohr), forces (hartree/bohr, ±0.00018) and work on the way back, half of force times distance (hartree). Atoms in the order of the SMILES, hydrogens last

## CN(C)COCCN

atom x y z dx dy dz Fx Fy Fz work
C1 -1.782 2.055 3.767 -0.018 0.152 -0.110 0.0602 -0.0226 0.0148 0.0031
N2 -3.202 0.409 2.062 -0.059 0.148 -0.099 0.0595 -0.0286 0.0502 0.0064
C3 -4.768 1.749 0.395 -0.179 0.043 0.068 0.0516 -0.0086 -0.0470 0.0064
C4 -1.485 -1.523 0.976 0.100 0.083 -0.048 -0.0200 -0.0004 0.0269 0.0017
O5 0.461 -0.414 -0.590 0.166 0.092 -0.029 -0.0539 0.0323 0.0304 0.0034
C6 1.862 -2.214 -1.617 0.053 0.150 0.120 0.0357 -0.0891 -0.0299 0.0075
C7 3.799 -1.089 -3.399 -0.020 -0.063 -0.152 -0.0238 0.0847 0.1018 0.0102
N8 5.683 0.262 -1.445 0.226 -0.128 0.094 -0.1294 -0.0092 0.0375 0.0123
H9 -0.758 0.682 5.247 -0.035 -0.074 0.014 -0.0164 0.0324 -0.0345 0.0012
H10 -0.140 3.433 2.844 0.285 0.289 -0.053 -0.0446 -0.0342 0.0186 0.0118
H11 -3.056 3.092 4.927 0.049 0.018 0.019 -0.0101 0.0164 0.0032 0.0001
H12 -6.189 2.823 1.216 -0.229 -0.052 -0.105 -0.0221 0.0180 0.0172 -0.0012
H13 -3.464 2.774 -0.834 -0.064 -0.156 0.009 -0.0081 0.0239 -0.0017 0.0016
H14 -5.409 0.414 -0.915 0.202 0.000 -0.008 -0.0284 -0.0212 -0.0171 0.0028
H15 -2.871 -2.894 0.128 -0.104 -0.027 0.246 0.0222 0.0114 -0.0151 0.0032
H16 -0.401 -2.749 2.454 0.252 -0.041 -0.051 -0.0222 0.0289 -0.0147 0.0030
H17 0.574 -3.532 -2.728 -0.073 0.022 0.245 0.0148 0.0061 0.0099 -0.0007
H18 2.939 -3.480 -0.070 0.239 0.086 0.234 -0.0211 0.0259 -0.0311 0.0050
H19 5.003 -2.181 -4.222 0.052 0.257 0.011 0.0602 -0.0846 -0.0535 0.0096
H20 2.994 0.192 -4.755 0.110 0.044 -0.080 -0.0074 0.0083 -0.0022 0.0001
H21 6.833 1.169 -2.420 0.065 -0.198 0.108 0.0635 0.0481 -0.0511 0.0055
H22 4.400 1.745 -0.705 0.000 0.075 -0.113 0.0396 -0.0380 -0.0127 0.0007

Sum of the work: 0.0935 hartree. Energy above the relaxed shape: 0.0955 hartree